## Isomers of C8H13N, computed (gas phase, 298.15 K, machine-learned potential, ±0.8 kJ/mol)

isomer: relative enthalpy (kJ/mol)
- C#C[C@@H]1CC[C@@H](C)NC1: 0
- C#C[C@@H]1CC[C@H](C)NC1: 2